Effects of one substituent (computed, isolated molecules, 298.15 K, ±2 kJ/mol)

**Bond dissociation enthalpy**

| substituent | molecule | product | bond dissociation enthalpy (kJ/mol) |
| --- | --- | --- | --- |
| carbamoyl | NC(=O)c1cncc(CO)c1 | NC(=O)c1[c]c(CO)cnc1 + [H] | 464.7 |
| tert-butyl | CC(C)(C)c1cncc(CO)c1 | CC(C)(C)c1[c]c(CO)cnc1 + [H] | 466.4 |
| dimethylamino | CN(C)c1cncc(CO)c1 | CN(C)c1[c]c(CO)cnc1 + [H] | 467.0 |
| isopropyl | CC(C)c1cncc(CO)c1 | CC(C)c1[c]c(CO)cnc1 + [H] | 468.5 |
| acetyl | CC(=O)c1cncc(CO)c1 | CC(=O)c1[c]c(CO)cnc1 + [H] | 469.2 |
| cyclopropyl | OCc1cncc(C2CC2)c1 | OCc1[c]c(C2CC2)cnc1 + [H] | 469.2 |
| vinyl | C=Cc1cncc(CO)c1 | C=Cc1[c]c(CO)cnc1 + [H] | 469.9 |
| methylthio | CSc1cncc(CO)c1 | CSc1[c]c(CO)cnc1 + [H] | 469.9 |
| aminomethyl | NCc1cncc(CO)c1 | NCc1[c]c(CO)cnc1 + [H] | 470.0 |
| acetamido | CC(=O)Nc1cncc(CO)c1 | CC(=O)Nc1[c]c(CO)cnc1 + [H] | 470.3 |
| methyl | Cc1cncc(CO)c1 | Cc1[c]c(CO)cnc1 + [H] | 470.3 |
| ethyl | CCc1cncc(CO)c1 | CCc1[c]c(CO)cnc1 + [H] | 470.4 |
| H | 3-hydroxymethylpyridine (OCc1cccnc1) | OCc1[c]ccnc1 + [H] | 470.8 |
| benzyl | OCc1cncc(Cc2ccccc2)c1 | OCc1[c]c(Cc2ccccc2)cnc1 + [H] | 471.5 |
| phenyl | OCc1cncc(-c2ccccc2)c1 | OCc1[c]c(-c2ccccc2)cnc1 + [H] | 471.5 |
| methoxy | COc1cncc(CO)c1 | COc1[c]c(CO)cnc1 + [H] | 472.4 |
| mercapto | OCc1cncc(S)c1 | OCc1[c]c(S)cnc1 + [H] | 473.4 |
| hydroxymethyl | OCc1cncc(CO)c1 | OCc1[c]c(CO)cnc1 + [H] | 473.4 |
| amino | Nc1cncc(CO)c1 | Nc1[c]c(CO)cnc1 + [H] | 474.2 |
| hydroxy | OCc1cncc(O)c1 | OCc1[c]c(O)cnc1 + [H] | 474.6 |
| formyl | O=Cc1cncc(CO)c1 | O=Cc1[c]c(CO)cnc1 + [H] | 474.9 |
| methoxycarbonyl | COC(=O)c1cncc(CO)c1 | COC(=O)c1[c]c(CO)cnc1 + [H] | 475.8 |
| carboxy | O=C(O)c1cncc(CO)c1 | O=C(O)c1[c]c(CO)cnc1 + [H] | 475.9 |
| trifluoromethyl | OCc1cncc(C(F)(F)F)c1 | OCc1[c]c(C(F)(F)F)cnc1 + [H] | 476.2 |
| methylsulfonyl | CS(=O)(=O)c1cncc(CO)c1 | CS(=O)(=O)c1[c]c(CO)cnc1 + [H] | 476.2 |
| acetoxy | CC(=O)Oc1cncc(CO)c1 | CC(=O)Oc1[c]c(CO)cnc1 + [H] | 476.6 |
| ethynyl | C#Cc1cncc(CO)c1 | C#Cc1[c]c(CO)cnc1 + [H] | 476.9 |
| bromo | OCc1cncc(Br)c1 | OCc1[c]c(Br)cnc1 + [H] | 477.3 |
| chloro | OCc1cncc(Cl)c1 | OCc1[c]c(Cl)cnc1 + [H] | 479.8 |
| cyano | N#Cc1cncc(CO)c1 | N#Cc1[c]c(CO)cnc1 + [H] | 480.1 |
| nitro | O=[N+]([O-])c1cncc(CO)c1 | O=[N+]([O-])c1[c]c(CO)cnc1 + [H] | 482.1 |
| fluoro | OCc1cncc(F)c1 | OCc1[c]c(F)cnc1 + [H] | 483.3 |

| substituent | molecule | product | bond dissociation enthalpy (kJ/mol) |
| --- | --- | --- | --- |
| acetamido | CC(=O)Nc1cccc(C(=O)NCO)c1 | CC(=O)Nc1cccc(C(=O)N[CH]O)c1 + [H] | 383.1 |
| carbamoyl | NC(=O)c1cccc(C(=O)NCO)c1 | NC(=O)c1cccc(C(=O)N[CH]O)c1 + [H] | 383.6 |
| acetyl | CC(=O)c1cccc(C(=O)NCO)c1 | CC(=O)c1cccc(C(=O)N[CH]O)c1 + [H] | 383.6 |
| formyl | O=Cc1cccc(C(=O)NCO)c1 | O=Cc1cccc(C(=O)N[CH]O)c1 + [H] | 383.7 |
| methylsulfonyl | CS(=O)(=O)c1cccc(C(=O)NCO)c1 | CS(=O)(=O)c1cccc(C(=O)N[CH]O)c1 + [H] | 383.7 |
| aminomethyl | NCc1cccc(C(=O)NCO)c1 | NCc1cccc(C(=O)N[CH]O)c1 + [H] | 385.9 |
| cyano | N#Cc1cccc(C(=O)NCO)c1 | N#Cc1cccc(C(=O)N[CH]O)c1 + [H] | 386.5 |
| hydroxymethyl | O=C(NCO)c1cccc(CO)c1 | O=C(N[CH]O)c1cccc(CO)c1 + [H] | 386.6 |
| benzyl | O=C(NCO)c1cccc(Cc2ccccc2)c1 | O=C(N[CH]O)c1cccc(Cc2ccccc2)c1 + [H] | 386.8 |
| hydroxy | O=C(NCO)c1cccc(O)c1 | O=C(N[CH]O)c1cccc(O)c1 + [H] | 386.8 |
| fluoro | O=C(NCO)c1cccc(F)c1 | O=C(N[CH]O)c1cccc(F)c1 + [H] | 386.9 |
| trifluoromethyl | O=C(NCO)c1cccc(C(F)(F)F)c1 | O=C(N[CH]O)c1cccc(C(F)(F)F)c1 + [H] | 387.0 |
| methoxy | COc1cccc(C(=O)NCO)c1 | COc1cccc(C(=O)N[CH]O)c1 + [H] | 387.1 |
| amino | Nc1cccc(C(=O)NCO)c1 | Nc1cccc(C(=O)N[CH]O)c1 + [H] | 387.2 |
| ethynyl | C#Cc1cccc(C(=O)NCO)c1 | C#Cc1cccc(C(=O)N[CH]O)c1 + [H] | 387.2 |
| isopropyl | CC(C)c1cccc(C(=O)NCO)c1 | CC(C)c1cccc(C(=O)N[CH]O)c1 + [H] | 387.5 |
| cyclopropyl | O=C(NCO)c1cccc(C2CC2)c1 | O=C(N[CH]O)c1cccc(C2CC2)c1 + [H] | 387.5 |
| methyl | Cc1cccc(C(=O)NCO)c1 | Cc1cccc(C(=O)N[CH]O)c1 + [H] | 387.5 |
| carboxy | O=C(O)c1cccc(C(=O)NCO)c1 | O=C(O)c1cccc(C(=O)N[CH]O)c1 + [H] | 387.5 |
| ethyl | CCc1cccc(C(=O)NCO)c1 | CCc1cccc(C(=O)N[CH]O)c1 + [H] | 387.5 |
| phenyl | O=C(NCO)c1cccc(-c2ccccc2)c1 | O=C(N[CH]O)c1cccc(-c2ccccc2)c1 + [H] | 387.6 |
| tert-butyl | CC(C)(C)c1cccc(C(=O)NCO)c1 | CC(C)(C)c1cccc(C(=O)N[CH]O)c1 + [H] | 387.6 |
| bromo | O=C(NCO)c1cccc(Br)c1 | O=C(N[CH]O)c1cccc(Br)c1 + [H] | 387.6 |
| chloro | O=C(NCO)c1cccc(Cl)c1 | O=C(N[CH]O)c1cccc(Cl)c1 + [H] | 387.6 |
| H | O=C(NCO)c1ccccc1 | O=C(N[CH]O)c1ccccc1 + [H] | 387.7 |
| nitro | O=C(NCO)c1cccc([N+](=O)[O-])c1 | O=C(N[CH]O)c1cccc([N+](=O)[O-])c1 + [H] | 388.7 |
| methylthio | CSc1cccc(C(=O)NCO)c1 | CSc1cccc(C(=O)N[CH]O)c1 + [H] | 390.1 |
| mercapto | O=C(NCO)c1cccc(S)c1 | O=C(N[CH]O)c1cccc(S)c1 + [H] | 402.4 |
| vinyl | C=Cc1cccc(C(=O)NCO)c1 | C=Cc1cccc(C(=O)N[CH]O)c1 + [H] | 403.0 |
| dimethylamino | CN(C)c1cccc(C(=O)NCO)c1 | CN(C)c1cccc(C(=O)N[CH]O)c1 + [H] | 403.1 |
| methoxycarbonyl | COC(=O)c1cccc(C(=O)NCO)c1 | COC(=O)c1cccc(C(=O)N[CH]O)c1 + [H] | 403.5 |
| acetoxy | CC(=O)Oc1cccc(C(=O)NCO)c1 | CC(=O)Oc1cccc(C(=O)N[CH]O)c1 + [H] | 403.5 |

**Proton affinity**

| substituent | molecule | product | proton affinity (kJ/mol) |
| --- | --- | --- | --- |
| cyano | COc1ccnc(C#N)n1 | COc1cc[nH+]c(C#N)n1 | 871.9 |
| nitro | COc1ccnc([N+](=O)[O-])n1 | COc1cc[nH+]c([N+](=O)[O-])n1 | 878.6 |
| trifluoromethyl | COc1ccnc(C(F)(F)F)n1 | COc1cc[nH+]c(C(F)(F)F)n1 | 891.0 |
| fluoro | COc1ccnc(F)n1 | COc1cc[nH+]c(F)n1 | 891.6 |
| methylsulfonyl | COc1ccnc(S(C)(=O)=O)n1 | COc1cc[nH+]c(S(C)(=O)=O)n1 | 906.6 |
| chloro | COc1ccnc(Cl)n1 | COc1cc[nH+]c(Cl)n1 | 907.2 |
| bromo | COc1ccnc(Br)n1 | COc1cc[nH+]c(Br)n1 | 910.8 |
| carboxy | COc1ccnc(C(=O)O)n1 | COc1cc[nH+]c(C(=O)O)n1 | 917.4 |
| formyl | COc1ccnc(C=O)n1 | COc1cc[nH+]c(C=O)n1 | 920.3 |
| mercapto | COc1ccnc(S)n1 | COc1cc[nH+]c(S)n1 | 925.0 |
| H | COc1ccncn1 | COc1cc[nH+]cn1 | 925.3 |
| ethynyl | C#Cc1nccc(OC)n1 | C#Cc1nc(OC)cc[nH+]1 | 930.5 |
| hydroxy | COc1ccnc(O)n1 | COc1cc[nH+]c(O)n1 | 931.1 |
| acetyl | COc1ccnc(C(C)=O)n1 | COc1cc[nH+]c(C(C)=O)n1 | 941.1 |
| methylthio | COc1ccnc(SC)n1 | COc1cc[nH+]c(SC)n1 | 943.4 |
| carbamoyl | COc1ccnc(C(N)=O)n1 | COc1cc[nH+]c(C(N)=O)n1 | 944.0 |
| acetoxy | COc1ccnc(OC(C)=O)n1 | COc1cc[nH+]c(OC(C)=O)n1 | 944.6 |
| vinyl | C=Cc1nccc(OC)n1 | C=Cc1nc(OC)cc[nH+]1 | 944.7 |
| methoxycarbonyl | COC(=O)c1nccc(OC)n1 | COC(=O)c1nc(OC)cc[nH+]1 | 944.8 |
| methyl | COc1ccnc(C)n1 | COc1cc[nH+]c(C)n1 | 945.4 |
| methoxy | COc1ccnc(OC)n1 | COc1cc[nH+]c(OC)n1 | 949.8 |
| amino | COc1ccnc(N)n1 | COc1cc[nH+]c(N)n1 | 949.9 |
| ethyl | CCc1nccc(OC)n1 | CCc1nc(OC)cc[nH+]1 | 950.1 |
| hydroxymethyl | COc1ccnc(CO)n1 | COc1cc[nH+]c(CO)n1 | 950.2 |
| phenyl | COc1ccnc(-c2ccccc2)n1 | COc1cc[nH+]c(-c2ccccc2)n1 | 951.4 |
| isopropyl | COc1ccnc(C(C)C)n1 | COc1cc[nH+]c(C(C)C)n1 | 954.6 |
| cyclopropyl | COc1ccnc(C2CC2)n1 | COc1cc[nH+]c(C2CC2)n1 | 957.8 |
| tert-butyl | COc1ccnc(C(C)(C)C)n1 | COc1cc[nH+]c(C(C)(C)C)n1 | 959.5 |
| benzyl | COc1ccnc(Cc2ccccc2)n1 | COc1cc[nH+]c(Cc2ccccc2)n1 | 967.7 |
| acetamido | COc1ccnc(NC(C)=O)n1 | COc1cc[nH+]c(NC(C)=O)n1 | 975.2 |
| dimethylamino | COc1ccnc(N(C)C)n1 | COc1cc[nH+]c(N(C)C)n1 | 975.2 |
| aminomethyl | COc1ccnc(CN)n1 | COc1cc[nH+]c(CN)n1 | 976.4 |